## Calculated reaction enthalpies from bond strengths (gas phase, 298.15 K, bond dissociation enthalpies in kcal/mol, ±0.5 kcal/mol)

COC(=O)CC(F)=C=O + CCl (chloromethane) → C (methane) + COC(=O)C(Cl)C(F)=C=O: ΔH 0.9 kcal/mol
  broken: H-C in COC(=O)CC(F)=C=O 79.6, C-Cl in CCl (chloromethane) 83.6
  formed: H-C in C (methane) 104.7, C-Cl in COC(=O)C(Cl)C(F)=C=O 57.6